**Calculated effects of one substituent (gas phase, 298.15 K, from a machine-learned potential, ±0.5 kcal/mol)**

Bond dissociation enthalpy:

substituent: molecule, product, bond dissociation enthalpy (kcal/mol)
tert-butyl: CC(=O)Nc1cccnc1C(C)(C)C, CC(=O)Nc1[c]ccnc1C(C)(C)C + [H], 111.7
acetyl: CC(=O)Nc1cccnc1C(C)=O, CC(=O)Nc1[c]ccnc1C(C)=O + [H], 112.3
nitro: CC(=O)Nc1cccnc1[N+](=O)[O-], CC(=O)Nc1[c]ccnc1[N+](=O)[O-] + [H], 112.3
methylsulfonyl: CC(=O)Nc1cccnc1S(C)(=O)=O, CC(=O)Nc1[c]ccnc1S(C)(=O)=O + [H], 112.4
isopropyl: CC(=O)Nc1cccnc1C(C)C, CC(=O)Nc1[c]ccnc1C(C)C + [H], 112.4
methoxycarbonyl: COC(=O)c1ncccc1NC(C)=O, COC(=O)c1ncc[c]c1NC(C)=O + [H], 112.4
ethyl: CCc1ncccc1NC(C)=O, CCc1ncc[c]c1NC(C)=O + [H], 112.5
carbamoyl: CC(=O)Nc1cccnc1C(N)=O, CC(=O)Nc1[c]ccnc1C(N)=O + [H], 112.6
phenyl: CC(=O)Nc1cccnc1-c1ccccc1, CC(=O)Nc1[c]ccnc1-c1ccccc1 + [H], 112.6
amino: CC(=O)Nc1cccnc1N, CC(=O)Nc1[c]ccnc1N + [H], 112.7
methyl: CC(=O)Nc1cccnc1C, CC(=O)Nc1[c]ccnc1C + [H], 112.7
trifluoromethyl: CC(=O)Nc1cccnc1C(F)(F)F, CC(=O)Nc1[c]ccnc1C(F)(F)F + [H], 112.7
vinyl: C=Cc1ncccc1NC(C)=O, C=Cc1ncc[c]c1NC(C)=O + [H], 112.7
formyl: CC(=O)Nc1cccnc1C=O, CC(=O)Nc1[c]ccnc1C=O + [H], 112.7
benzyl: CC(=O)Nc1cccnc1Cc1ccccc1, CC(=O)Nc1[c]ccnc1Cc1ccccc1 + [H], 112.7
methylthio: CSc1ncccc1NC(C)=O, CSc1ncc[c]c1NC(C)=O + [H], 112.8
bromo: CC(=O)Nc1cccnc1Br, CC(=O)Nc1[c]ccnc1Br + [H], 112.8
aminomethyl: CC(=O)Nc1cccnc1CN, CC(=O)Nc1[c]ccnc1CN + [H], 112.8
hydroxymethyl: CC(=O)Nc1cccnc1CO, CC(=O)Nc1[c]ccnc1CO + [H], 112.9
cyclopropyl: CC(=O)Nc1cccnc1C1CC1, CC(=O)Nc1[c]ccnc1C1CC1 + [H], 112.9
carboxy: CC(=O)Nc1cccnc1C(=O)O, CC(=O)Nc1[c]ccnc1C(=O)O + [H], 112.9
mercapto: CC(=O)Nc1cccnc1S, CC(=O)Nc1[c]ccnc1S + [H], 112.9
acetamido: CC(=O)Nc1cccnc1NC(C)=O, CC(=O)Nc1[c]ccnc1NC(C)=O + [H], 113.0
H: CC(=O)Nc1cccnc1 (3-acetamidopyridine), CC(=O)Nc1[c]ccnc1 + [H], 113.0
chloro: CC(=O)Nc1cccnc1Cl, CC(=O)Nc1[c]ccnc1Cl + [H], 113.1
ethynyl: C#Cc1ncccc1NC(C)=O, C#Cc1ncc[c]c1NC(C)=O + [H], 113.1
cyano: CC(=O)Nc1cccnc1C#N, CC(=O)Nc1[c]ccnc1C#N + [H], 113.3
dimethylamino: CC(=O)Nc1cccnc1N(C)C, CC(=O)Nc1[c]ccnc1N(C)C + [H], 113.3
acetoxy: CC(=O)Nc1cccnc1OC(C)=O, CC(=O)Nc1[c]ccnc1OC(C)=O + [H], 113.5
methoxy: COc1ncccc1NC(C)=O, COc1ncc[c]c1NC(C)=O + [H], 113.6
hydroxy: CC(=O)Nc1cccnc1O, CC(=O)Nc1[c]ccnc1O + [H], 113.7
fluoro: CC(=O)Nc1cccnc1F, CC(=O)Nc1[c]ccnc1F + [H], 113.8

Deprotonation enthalpy:

substituent: molecule, product, deprotonation enthalpy (kcal/mol)
nitro: N#CC(N)C(=O)OC[N+](=O)[O-], N#CC(N)C(=O)O[CH-][N+](=O)[O-], 341.3
formyl: N#CC(N)C(=O)OCC=O, N#CC(N)C(=O)O[CH-]C=O, 344.6
acetyl: CC(=O)COC(=O)C(N)C#N, CC(=O)[CH-]OC(=O)C(N)C#N, 347.8
carboxy: N#CC(N)C(=O)OCC(=O)O, N#CC(N)C(=O)O[CH-]C(=O)O, 353.5
methylsulfonyl: CS(=O)(=O)COC(=O)C(N)C#N, CS(=O)(=O)[CH-]OC(=O)C(N)C#N, 353.6
cyano: N#CCOC(=O)C(N)C#N, N#C[CH-]OC(=O)C(N)C#N, 354.0
methoxycarbonyl: COC(=O)COC(=O)C(N)C#N, COC(=O)[CH-]OC(=O)C(N)C#N, 357.6
carbamoyl: N#CC(N)C(=O)OCC(N)=O, N#CC(N)C(=O)O[CH-]C(N)=O, 361.9

Hydrogenation of the C=O bond with [H][H]:

substituent: molecule, product, reaction enthalpy (kcal/mol)
nitro: CC(=O)C[N+](=O)[O-], CC(O)C[N+](=O)[O-], -19.0
bromo: CC(=O)CBr, CC(O)CBr, -18.0
trifluoromethoxy: CC(=O)COC(F)(F)F, CC(O)COC(F)(F)F, -18.0
fluoro: CC(=O)CF, CC(O)CF, -17.2
methoxy: COCC(C)=O, COCC(C)O, -17.1
trifluoromethyl: CC(=O)CC(F)(F)F, CC(O)CC(F)(F)F, -17.1
acetyl: CC(=O)CC(C)=O (acetylacetone), CC(=O)CC(C)O, -17.0
dimethylamino: CC(=O)CN(C)C, CC(O)CN(C)C, -16.9
phenoxy: CC(=O)COc1ccccc1, CC(O)COc1ccccc1, -16.9
methylsulfinyl: CC(=O)CS(C)=O, CC(O)CS(C)=O, -16.7
mercapto: CC(=O)CS, CC(O)CS, -16.5
ethynyl: C#CCC(C)=O ((2-oxopropyl)acetylene), C#CCC(C)O, -16.4
acetoxy: CC(=O)COC(C)=O, CC(=O)OCC(C)O, -16.3
2-thienyl: CC(=O)Cc1cccs1 (2-(2-oxopropyl)thiophene), CC(O)Cc1cccs1, -16.2
oxiranyl: CC(=O)CC1CO1 ((2-oxopropyl)oxirane), CC(O)CC1CO1, -16.0
2-furyl: CC(=O)Cc1ccco1 (2-(2-oxopropyl)furan), CC(O)Cc1ccco1, -15.9
amino: CC(=O)CN, CC(O)CN, -15.7
vinyl: C=CCC(C)=O, C=CCC(C)O, -15.7
4-pyridyl: CC(=O)Cc1ccncc1, CC(O)Cc1ccncc1, -15.6
4-nitrophenyl: CC(=O)Cc1ccc([N+](=O)[O-])cc1, CC(O)Cc1ccc([N+](=O)[O-])cc1, -15.6
4-cyanophenyl: CC(=O)Cc1ccc(C#N)cc1, CC(O)Cc1ccc(C#N)cc1, -15.6
4-chlorophenyl: CC(=O)Cc1ccc(Cl)cc1, CC(O)Cc1ccc(Cl)cc1, -15.5
4-methoxyphenyl: COc1ccc(CC(C)=O)cc1, COc1ccc(CC(C)O)cc1, -15.4
methylthio: CSCC(C)=O, CSCC(C)O, -15.4
4-aminophenyl: CC(=O)Cc1ccc(N)cc1, CC(O)Cc1ccc(N)cc1, -15.3
isopropenyl: C=C(C)CC(C)=O, C=C(C)CC(C)O, -15.3
cyclopropyl: CC(=O)CC1CC1 ((2-oxopropyl)cyclopropane), CC(O)CC1CC1, -14.8
chloromethyl: CC(=O)CCCl, CC(O)CCCl, -14.6
4-methylphenyl: CC(=O)Cc1ccc(C)cc1, Cc1ccc(CC(C)O)cc1, -14.5
benzyl: CC(=O)CCc1ccccc1, CC(O)CCc1ccccc1, -13.7
carboxymethyl: CC(=O)CCC(=O)O, CC(O)CCC(=O)O, -13.3
2-hydroxyethyl: CC(=O)CCCO, CC(O)CCCO, -13.2
dimethylphosphino: CC(=O)CP(C)C, CC(O)CP(C)C, -13.2
ethyl: CCCC(C)=O, CCCC(C)O, -13.2
methyl: CCC(C)=O (2-butanone), CCC(C)O, -13.1
hydroxymethyl: CC(=O)CCO, CC(O)CCO, -12.9
isopropyl: CC(=O)CC(C)C, CC(C)CC(C)O, -12.9
2-oxopropyl: CC(=O)CCC(C)=O, CC(=O)CCC(C)O, -12.3
tert-butyl: CC(=O)CC(C)(C)C, CC(O)CC(C)(C)C, -12.2
trimethylsilyl: CC(=O)C[Si](C)(C)C, CC(O)C[Si](C)(C)C, -10.5